**Electron affinities of radicals (computed, gas phase, 298.15 K, ±2 kJ/mol)**

| radical | anion | electron affinity (kJ/mol) |
| --- | --- | --- |
| CC(C)C1=CC=C(Cc2ccccc2)[N]1 | CC(C)c1ccc(Cc2ccccc2)[n-]1 | 209.5 |
| N#C[CH]NC(=O)OCCl | N#C[CH-]NC(=O)OCCl | 176.4 |
| N#CC[N]C(=O)OCCl | N#CC[N-]C(=O)OCCl | 367.3 |
| [CH2]C(=O)c1cccc2cc(O)[nH]c12 | [CH2-]C(=O)c1cccc2cc(O)[nH]c12 | 218.2 |
| CC(=O)c1cccc2cc([O])[nH]c12 | CC(=O)c1cccc2cc([O-])[nH]c12 | 223.8 |
| CC(=O)c1cccc2c1[N]C(O)=C2 | CC(=O)c1cccc2cc(O)[n-]c12 | 267.4 |
| [NH]c1ccc(C(N)Cc2ccc(F)cc2)cc1 | [NH-]c1ccc(C(N)Cc2ccc(F)cc2)cc1 | 174.8 |
| [NH]C(Cc1ccc(F)cc1)c1ccc(N)cc1 | [NH-]C(Cc1ccc(F)cc1)c1ccc(N)cc1 | 130.3 |